Calculated proton affinities (gas phase, 298.15 K, from a machine-learned potential, ±0.02 eV)

C#Cc1cc(OC)on1

ion formed,atom,proton affinity (eV)
C#Cc1cc(OC)o[nH+]1,N,9.148
C#Cc1cc([OH+]C)on1,O,7.233

C#Cc1cc(SC)no1

ion formed,atom,proton affinity (eV)
C#Cc1cc(SC)[nH+]o1,N,9.035
C#Cc1cc([SH+]C)no1,S,8.134

C#Cc1ccno1

ion formed,atom,proton affinity (eV)
C#Cc1cc[nH+]o1,N,8.780

C=C(C)c1cc(-c2ccc(C(F)(F)F)cc2)on1

ion formed,atom,proton affinity (eV)
C=C(C)c1cc(-c2ccc(C(F)(F)F)cc2)o[nH+]1,N,9.201

C=C(C)c1cc(-c2ccc(F)cc2)on1

ion formed,atom,proton affinity (eV)
C=C(C)c1cc(-c2ccc(F)cc2)o[nH+]1,N,9.338

C=C(C)c1cc(-c2ccc([N+](=O)[O-])cc2)on1

ion formed,atom,proton affinity (eV)
C=C(C)c1cc(-c2ccc([N+](=O)[O-])cc2)o[nH+]1,N,9.091

C=C(C)c1cc(C(F)(F)F)on1

ion formed,atom,proton affinity (eV)
C=C(C)c1cc(C(F)(F)F)o[nH+]1,N,8.717

C=C(C)c1cc(C(F)F)no1

ion formed,atom,proton affinity (eV)
C=C(C)c1cc(C(F)F)[nH+]o1,N,8.776

C=CCc1cc(CC(=O)O)no1

ion formed,atom,proton affinity (eV)
C=CCc1cc(CC(=O)O)[nH+]o1,N,9.451

C=CCc1cc(CC)no1

ion formed,atom,proton affinity (eV)
C=CCc1cc(CC)[nH+]o1,N,9.362

C=CCc1cc(CC)on1

ion formed,atom,proton affinity (eV)
C=CCc1cc(CC)o[nH+]1,N,9.402

C=CCc1ccon1

ion formed,atom,proton affinity (eV)
C=CCc1cco[nH+]1,N,9.125